Geometry (computed, gas phase, Å, at the energy minimum)

15
C4H5ClF3NO
H -1.78 -2.08 0.51
Cl -3.03 -0.15 1.86
C 1.66 0.99 0.09
H 1.45 -0.84 -1.47
O 0.57 0.85 -0.66
H 0.05 -0.18 -2.33
H -0.74 0.31 1.64
F 1.80 0.00 0.99
C -1.21 -1.21 0.18
F 2.78 1.01 -0.63
C -1.53 0.07 0.93
N -0.38 -1.41 -0.76
H -1.67 0.91 0.26
C 0.45 -0.42 -1.35
F 1.57 2.13 0.75

Structure: FC(F)(F)OC/N=C\CCl